Computed bond lengths and angles (gas phase, atoms numbered as in the SMILES, hydrogens last):

C[Si](C)(C)NC(=S)Nc1ccc(C(F)(F)F)cc1

| bond | length (Å) |
| --- | --- |
| C1-Si2 | 1.855 |
| Si2-C3 | 1.866 |
| Si2-C4 | 1.855 |
| Si2-N5 | 1.774 |
| N5-C6 | 1.349 |
| C6=S7 | 1.666 |
| C6-N8 | 1.369 |
| N8-C9 | 1.405 |
| C9:C10 | 1.397 |
| C10:C11 | 1.384 |
| C11:C12 | 1.392 |
| C12-C13 | 1.499 |
| C13-F14 | 1.338 |
| C13-F15 | 1.341 |
| C13-F16 | 1.335 |
| C12:C17 | 1.388 |
| C17:C18 | 1.390 |
| C18:C9 | 1.395 |

| angle | value (degrees) |
| --- | --- |
| C1-Si2-C3 | 109.9 |
| C1-Si2-C4 | 112.6 |
| C1-Si2-N5 | 111.6 |
| C3-Si2-C4 | 110.1 |
| C3-Si2-N5 | 101.1 |
| C4-Si2-N5 | 110.9 |
| Si2-N5-C6 | 126.7 |
| N5-C6-S7 | 123.3 |
| N5-C6-N8 | 117.6 |
| S7-C6-N8 | 119.0 |
| C6-N8-C9 | 128.8 |
| N8-C9-C10 | 118.7 |
| N8-C9-C18 | 121.7 |
| C10-C9-C18 | 119.5 |

Cc1ccc(NC(=S)NOc2ccccc2)cc1

| bond | length (Å) |
| --- | --- |
| C1-C2 | 1.502 |
| C2:C3 | 1.396 |
| C3:C4 | 1.385 |
| C4:C5 | 1.396 |
| C5-N6 | 1.410 |
| N6-C7 | 1.341 |
| C7=S8 | 1.652 |
| C7-N9 | 1.398 |
| N9-O10 | 1.413 |
| O10-C11 | 1.390 |
| C11:C12 | 1.390 |
| C12:C13 | 1.388 |
| C13:C14 | 1.392 |
| C14:C15 | 1.388 |
| C15:C16 | 1.393 |
| C5:C17 | 1.391 |
| C17:C18 | 1.392 |
| C18:C2 | 1.391 |
| C16:C11 | 1.386 |

| angle | value (degrees) |
| --- | --- |
| C1-C2-C3 | 120.9 |
| C1-C2-C18 | 121.3 |
| C3-C2-C18 | 117.8 |
| C2-C3-C4 | 121.0 |
| C3-C4-C5 | 120.4 |
| C4-C5-N6 | 116.1 |
| C4-C5-C17 | 119.5 |
| N6-C5-C17 | 124.3 |
| C5-N6-C7 | 130.8 |
| N6-C7-S8 | 130.1 |
| N6-C7-N9 | 113.0 |
| S8-C7-N9 | 116.8 |
| C7-N9-O10 | 115.2 |
| N9-O10-C11 | 112.8 |

Cc1ccc(NC(=S)N[S@](C)=O)cc1

| bond | length (Å) |
| --- | --- |
| C1-C2 | 1.502 |
| C2:C3 | 1.396 |
| C3:C4 | 1.388 |
| C4:C5 | 1.393 |
| C5-N6 | 1.418 |
| N6-C7 | 1.357 |
| C7=S8 | 1.664 |
| C7-N9 | 1.355 |
| N9-S10 | 1.719 |
| S10-C11 | 1.789 |
| S10=O12 | 1.470 |
| C5:C13 | 1.393 |
| C13:C14 | 1.390 |
| C14:C2 | 1.393 |

| angle | value (degrees) |
| --- | --- |
| C1-C2-C3 | 120.7 |
| C1-C2-C14 | 121.1 |
| C3-C2-C14 | 118.1 |
| C2-C3-C4 | 121.2 |
| C3-C4-C5 | 120.0 |
| C4-C5-N6 | 119.5 |
| C4-C5-C13 | 119.6 |
| N6-C5-C13 | 120.9 |
| C5-N6-C7 | 127.2 |
| N6-C7-S8 | 121.7 |
| N6-C7-N9 | 116.5 |
| S8-C7-N9 | 121.8 |
| C7-N9-S10 | 123.0 |
| N9-S10-C11 | 97.1 |